# Computed geometry (gas phase, Å, at the energy minimum)

29
C12H12O4S
S -1.7969 -2.1899 0.7414
C -0.5942 0.3397 0.7077
C 2.7899 -0.0705 0.7697
H -0.3178 4.1683 -0.4914
H 2.6358 -0.5275 -3.0657
H 2.8060 0.0396 1.8442
C -0.4776 1.6220 0.3039
C -3.5159 -2.5890 0.7307
C 2.6770 -0.3903 -1.9946
H -3.5369 -3.6686 0.5974
C 1.5904 -0.3367 0.1318
O -2.9447 0.1488 1.1781
C 1.5143 -0.5077 -1.2442
O -1.2659 -2.4368 -0.5692
O 0.4577 -0.5040 0.9156
C 3.9488 0.0368 0.0059
C -1.5609 2.5498 0.0667
H -3.9604 -2.3082 1.6794
C -1.3258 3.8076 -0.3348
H 4.7933 -0.0317 -1.9658
H -2.5728 2.2116 0.2309
O -1.2056 -2.7797 1.9032
H 0.5647 -0.7500 -1.6997
H 0.5266 1.9824 0.1079
H -2.1368 4.4981 -0.5095
H 4.8912 0.2412 0.4935
C -1.8753 -0.3513 0.9409
C 3.8934 -0.1162 -1.3740
H -4.0016 -2.0878 -0.0999
SMILES: C=C/C=C(/Oc1ccccc1)C(=O)S(C)(=O)=O

27
C12H12O2S
H -4.2657 1.5130 -1.5434
H 2.7719 1.5032 3.2967
H 3.6141 2.7772 1.3435
C 2.1119 2.0098 0.0175
C 0.5446 0.4759 0.9784
C -2.7664 1.1626 -0.0971
C -3.8189 1.8170 -0.6062
H -4.2512 2.6652 -0.0974
H -2.3303 1.4769 0.8421
C 1.1766 0.5852 2.2122
C 0.9996 1.1829 -0.1258
O -0.8839 -2.1368 -2.1171
C -0.5343 -1.8113 -1.0041
H 1.4711 -3.4587 -2.2028
O -0.5550 -0.3590 0.9446
C 2.7537 2.1324 1.2419
C -1.1065 -0.6447 -0.2820
H -2.5738 -0.3183 -1.7008
C 2.2791 1.4166 2.3388
C 1.0734 -3.9292 -1.3091
C -2.1644 0.0268 -0.7600
H 2.4714 2.5602 -0.8404
H 0.4992 1.0962 -1.0791
H 0.1806 -4.4928 -1.5613
H 0.7966 0.0156 3.0478
S 0.6874 -2.6831 -0.0725
H 1.8191 -4.5826 -0.8646
SMILES: C=C/C=C(\Oc1ccccc1)C(=O)SC

17
C5H7BO3S
S 0.7813 2.3927 -0.4041
H 1.7296 2.1674 -1.3234
H -3.8903 -1.5174 -0.1159
B 2.3712 -0.3174 0.8055
O 2.8098 0.7738 1.4643
H -3.8796 0.3041 -0.4297
H -1.4429 -1.5281 -0.0528
H -1.8221 1.5190 -0.5265
H 2.3000 1.5611 1.2460
C -1.9854 -0.6083 -0.2102
O 3.0274 -1.4866 0.9431
C -3.3250 -0.6078 -0.2515
O 0.8147 -1.4744 -0.6616
C 0.1112 0.7522 -0.3628
C 1.0503 -0.3867 -0.1455
H 2.5831 -2.1611 0.4175
C -1.2332 0.6174 -0.3923
SMILES: C=C/C=C(/S)C(=O)B(O)O

22
C8H12OS
C 0.6040 -2.4955 -0.1932
H -1.6494 1.6058 -1.9792
C 0.8094 1.7939 -0.7004
C 0.0987 -0.4992 1.2242
O -1.6278 -0.5217 -0.3767
H 1.3213 -2.0873 1.8025
C 1.2642 -3.6559 -0.3078
H -1.5170 3.1982 -1.2220
C -1.6711 2.1373 -1.0293
H 1.8751 -4.0347 0.5011
H -0.6165 2.1611 0.8461
H -0.7116 0.7923 3.0100
H 0.8918 1.2372 -1.6349
C 0.6887 -1.6943 1.0133
H -0.0166 -2.1391 -1.0022
S 0.5261 0.3963 2.6863
H 0.9899 2.8458 -0.9161
H -2.6613 2.0008 -0.5996
H 1.2019 -4.2501 -1.2069
H 1.5867 1.4465 -0.0215
C -0.7980 0.1456 0.2065
C -0.5884 1.6168 -0.1004
SMILES: C=C/C=C(/S)C(=O)C(C)C

18
C7H8O2S
C 2.7353 -0.7398 1.3199
C -3.0865 -1.2104 -0.8552
H -0.5226 -1.0288 -0.1914
C 1.7925 -0.4575 0.2482
C -2.3761 -0.0770 -0.7630
H 0.3281 3.2377 -0.2097
H -2.6305 -2.1705 -0.6529
H -4.1305 -1.1995 -1.1294
H 2.9853 0.0554 2.0080
H 1.8398 -1.0304 -0.6718
O 1.3761 -1.2012 1.3953
O 1.9056 1.9050 0.3274
C 1.2077 0.9302 0.1258
S -0.8440 2.6607 -0.5101
C -0.9787 -0.0685 -0.3965
H 3.4699 -1.5218 1.1851
C -0.2173 1.0426 -0.2636
H -2.8540 0.8736 -0.9663
SMILES: C=C/C=C(\S)C(=O)[C@H]1CO1

20
C7H10O2S
C 0.2996 -2.4883 2.5744
H 2.0941 2.4597 -0.6543
H 0.6075 3.1567 0.0308
H 0.7249 -0.0391 -2.6637
H 0.8389 -2.4905 0.0084
C -0.9598 1.5451 -1.3127
H 0.9855 -3.2678 2.2696
S 0.2156 -1.2446 -2.3756
O -2.0598 0.2571 0.3481
O 0.3947 1.8416 -1.5561
C -1.1678 0.2882 -0.4739
H -0.9129 -0.8679 1.9973
H 0.0400 -2.4335 3.6209
H -1.4338 1.3953 -2.2830
C 1.0651 2.2526 -0.3780
H 1.0508 1.4695 0.3850
H -1.4648 2.3636 -0.7937
C -0.2531 -0.8710 -0.7079
C -0.2133 -1.6278 1.6837
C 0.1484 -1.6991 0.2805
SMILES: C=C/C=C(/S)C(=O)COC